Conformers, computed (isolated molecules, atoms numbered as in the SMILES, hydrogens last, from a machine-learned potential, ±0.1 kcal/mol)

COCNC(=O)Nc1ccc(Cl)cc1

conformer	shape	ΔE (kcal/mol)
1	C1-O2-C3-N4 -66°; O2-C3-N4-C5 -74°; C3-N4-C5-O6 -157°; N4-C5-N7-C8 -179°; C5-N7-C8-C9 -171°; hydrogen bond N7-H···O2 2.09 Å	0.00
2	C1-O2-C3-N4 71°; O2-C3-N4-C5 -95°; C3-N4-C5-O6 -11°; N4-C5-N7-C8 177°; C5-N7-C8-C9 5°	1.36
3	C1-O2-C3-N4 -72°; O2-C3-N4-C5 94°; C3-N4-C5-O6 10°; N4-C5-N7-C8 178°; C5-N7-C8-C9 2°	1.39

COCNC(=O)Nc1ccc([N+](=O)[O-])cc1

conformer	shape	ΔE (kcal/mol)
1	C1-O2-C3-N4 -66°; O2-C3-N4-C5 -72°; C3-N4-C5-O6 -159°; N4-C5-N7-C8 -180°; C5-N7-C8-C9 -170°; hydrogen bond N7-H···O2 2.06 Å	0.00
2	C1-O2-C3-N4 72°; O2-C3-N4-C5 -96°; C3-N4-C5-O6 -9°; N4-C5-N7-C8 179°; C5-N7-C8-C9 -175°	1.58
3	C1-O2-C3-N4 -71°; O2-C3-N4-C5 96°; C3-N4-C5-O6 9°; N4-C5-N7-C8 179°; C5-N7-C8-C9 -1°	1.59
4	C1-O2-C3-N4 179°; O2-C3-N4-C5 -73°; C3-N4-C5-O6 -163°; N4-C5-N7-C8 -178°; C5-N7-C8-C9 18°; hydrogen bond N7-H···O2 2.09 Å	1.85

COCNC(=O)Nc1cccs1

conformer	shape	ΔE (kcal/mol)
1	C1-O2-C3-N4 -66°; O2-C3-N4-C5 -73°; C3-N4-C5-O6 -157°; N4-C5-N7-C8 180°; C5-N7-C8-C9 -179°; hydrogen bond N7-H···O2 2.10 Å	0.00
2	C1-O2-C3-N4 70°; O2-C3-N4-C5 -98°; C3-N4-C5-O6 -8°; N4-C5-N7-C8 10°; C5-N7-C8-C9 -87°	0.08
3	C1-O2-C3-N4 -66°; O2-C3-N4-C5 -74°; C3-N4-C5-O6 -156°; N4-C5-N7-C8 180°; C5-N7-C8-C9 4°; hydrogen bond N7-H···O2 2.07 Å	0.98
4	C1-O2-C3-N4 71°; O2-C3-N4-C5 -95°; C3-N4-C5-O6 -10°; N4-C5-N7-C8 176°; C5-N7-C8-C9 -176°	1.17
5	C1-O2-C3-N4 -174°; O2-C3-N4-C5 83°; C3-N4-C5-O6 19°; N4-C5-N7-C8 -176°; C5-N7-C8-C9 -179°	2.74